# Conformers of Cc1cc(C)c2ncc([C@@H](Nc3nnc(F)s3)B(O)O)nc2n1, computed (isolated molecules, atoms numbered as in the SMILES, hydrogens last, machine-learned potential, ±0.1 kcal/mol)

| conformer | shape | relative energy (kcal/mol) |
| --- | --- | --- |
| 1 | C8-C9-C10-N11 -179°; C9-C10-N11-C12 -156°; C10-N11-C12-N13 -14°; C9-C10-B18-O19 74°; C10-B18-O19-H34 180°; hydrogen bond N11-H···N21 2.06 Å | 0.00 |
| 2 | C8-C9-C10-N11 -171°; C9-C10-N11-C12 60°; C10-N11-C12-N13 33°; C9-C10-B18-O19 93°; C10-B18-O19-H34 -178°; hydrogen bond O20-H···N13 1.77 Å | 0.43 |
| 3 | C8-C9-C10-N11 24°; C9-C10-N11-C12 80°; C10-N11-C12-N13 156°; C9-C10-B18-O19 -161°; C10-B18-O19-H34 -178°; hydrogen bond O20-H···N21 1.88 Å | 1.72 |
| 4 | C8-C9-C10-N11 130°; C9-C10-N11-C12 -166°; C10-N11-C12-N13 7°; C9-C10-B18-O19 156°; C10-B18-O19-H34 9°; hydrogen bond O19-H···N13 2.10 Å; hydrogen bond O20-H···N21 2.23 Å | 2.52 |
| 5 | C8-C9-C10-N11 134°; C9-C10-N11-C12 -167°; C10-N11-C12-N13 7°; C9-C10-B18-O19 156°; C10-B18-O19-H34 10°; hydrogen bond O19-H···N13 2.09 Å; hydrogen bond O20-H···N21 2.28 Å | 2.57 |